One bond to hydrogen stretched or pressed, calculated positions (Å) and forces (eV/Å, ±0.009). Atoms in the order of the SMILES, hydrogens last

molecule	bond	relaxed length (Å)	length (Å)	force on H, away from its neighbour (eV/Å)	energy above the relaxed shape (eV)
CP(C)CNC(=O)Cc1ccc([N+](=O)[O-])cc1	C3–H22	1.089	1.307	-3.959	0.527
CC#Cc1nccc(S)n1	C6–H14	1.082	1.298	-4.138	0.549
C=C(C)C[C@@H](F)CCO	C1–H11	1.081	1.405	-4.730	1.036
C/C([SiH3])=C/Br	C1–H7	1.089	1.199	-2.624	0.158
C[S@@](=O)/C=C(\C1CC1)[S@@](C)=O	C6–H16	1.081	0.995	3.876	0.154
C=CO[C@@H](/C=C\c1ccc(F)cc1)N(C)C	C15–H29	1.089	1.002	3.706	0.148

**CP(C)CNC(=O)Cc1ccc([N+](=O)[O-])cc1**

32
positions, forces
C 1.051 2.408 -0.419 -0.006 -0.011 0.017
P 1.865 2.388 1.231 -0.080 0.153 -0.023
C 0.406 1.995 2.271 -1.967 2.777 0.104
C 2.662 0.712 1.163 -0.046 -0.039 0.053
N 1.805 -0.384 0.764 -0.020 -0.022 -0.029
C 1.255 -1.238 1.662 0.017 -0.006 -0.009
O 1.527 -1.232 2.849 -0.003 0.009 0.015
C 0.283 -2.262 1.074 0.004 -0.012 0.006
C -0.565 -1.716 -0.039 -0.034 0.029 0.013
C -0.221 -1.914 -1.376 0.035 -0.019 -0.026
C -0.959 -1.331 -2.400 -0.026 0.020 0.006
C -2.053 -0.553 -2.061 0.018 -0.029 -0.026
N -2.838 0.071 -3.134 -0.017 0.024 -0.045
O -3.816 0.728 -2.810 0.028 -0.018 -0.001
O -2.463 -0.105 -4.285 -0.010 -0.001 0.044
C -2.436 -0.347 -0.745 -0.011 0.018 0.010
C -1.683 -0.931 0.262 0.034 -0.026 0.012
H 0.384 1.555 -0.569 0.002 0.025 0.000
H 0.461 3.319 -0.509 0.007 -0.017 0.010
H 1.805 2.423 -1.206 0.008 0.002 -0.007
H -0.170 1.161 1.866 -0.133 0.152 0.006
H -0.363 3.050 2.333 2.315 -3.207 -0.182
H 0.731 1.743 3.279 -0.111 0.153 0.055
H 3.039 0.480 2.158 0.005 0.004 -0.011
H 3.514 0.774 0.487 0.008 0.022 -0.007
H 1.440 -0.389 -0.172 0.011 0.003 0.011
H -0.330 -2.601 1.905 0.006 -0.004 -0.009
H 0.873 -3.112 0.725 -0.013 0.015 0.006
H 0.633 -2.532 -1.622 -0.009 0.006 0.006
H -0.704 -1.472 -3.438 0.002 -0.005 0.003
H -3.300 0.261 -0.529 -0.009 0.003 0.001
H -1.961 -0.778 1.296 -0.006 0.006 -0.002

**CC#Cc1nccc(S)n1**

16
positions, forces
C 3.833 -0.695 -0.220 -0.009 -0.007 0.000
C 2.421 -0.351 -0.110 0.017 -0.002 -0.005
C 1.253 -0.062 -0.015 -0.007 0.006 0.002
C -0.133 0.282 0.103 -0.041 -0.037 -0.020
N -0.418 1.496 0.583 -0.260 0.231 0.099
C -1.719 1.785 0.686 -0.575 3.350 1.318
C -2.719 0.903 0.327 -0.097 0.199 0.075
C -2.300 -0.334 -0.164 0.026 0.024 0.005
S -3.499 -1.518 -0.648 0.002 -0.006 -0.007
N -1.016 -0.654 -0.280 0.048 -0.013 0.002
H 4.281 -0.770 0.770 0.005 0.002 -0.002
H 4.369 0.069 -0.779 -0.003 0.001 0.003
H 3.959 -1.649 -0.728 -0.003 0.006 0.002
H -2.008 2.962 1.151 0.903 -3.757 -1.482
H -3.764 1.157 0.417 0.002 -0.007 0.001
H -2.587 -2.425 -1.017 -0.005 0.012 0.010

**C=C(C)C[C@@H](F)CCO**

22
positions, forces
C 0.561 2.005 -1.693 2.113 2.496 2.334
C -0.392 1.231 -1.169 0.196 0.265 0.379
C -1.203 0.291 -2.013 0.055 0.007 -0.091
C -0.704 1.287 0.302 -0.021 -0.051 0.031
C -0.420 0.011 1.078 0.018 0.018 -0.011
F -1.378 -0.961 0.720 -0.015 -0.017 0.002
C 0.961 -0.566 0.866 -0.005 -0.004 -0.008
C 1.204 -1.845 1.652 -0.016 0.003 0.009
O 0.557 -2.972 1.091 -0.001 0.004 0.009
H 0.783 1.983 -2.752 0.198 0.205 0.087
H 1.312 2.884 -0.894 -2.523 -2.956 -2.696
H -2.269 0.453 -1.852 -0.005 0.029 0.006
H -0.982 0.430 -3.069 -0.005 -0.012 -0.015
H -1.002 -0.747 -1.747 0.016 0.015 0.013
H -0.119 2.083 0.766 0.005 0.007 -0.030
H -1.759 1.529 0.450 -0.024 -0.006 -0.002
H -0.587 0.195 2.141 0.002 -0.001 -0.007
H 1.681 0.195 1.179 -0.005 -0.004 -0.006
H 1.129 -0.755 -0.196 0.003 0.012 0.014
H 0.899 -1.701 2.696 0.006 -0.006 -0.011
H 2.266 -2.082 1.652 0.004 0.000 -0.006
H -0.368 -2.742 0.975 0.003 -0.001 -0.002

**C/C([SiH3])=C/Br**

12
positions, forces
C 0.774 -0.629 -1.212 0.604 -2.251 0.060
C 0.043 -0.268 0.058 0.053 -0.123 -0.033
Si -0.550 1.492 0.302 -0.012 0.016 -0.018
C -0.162 -1.214 0.973 -0.011 -0.004 0.020
Br -1.065 -0.892 2.602 0.001 0.003 -0.001
H 0.144 -0.447 -2.083 0.012 -0.095 -0.018
H 1.105 -1.781 -1.217 -0.717 2.524 -0.010
H 1.666 -0.014 -1.330 0.058 -0.081 0.001
H 0.076 2.099 1.490 0.009 0.000 0.005
H -0.147 2.250 -0.901 -0.002 0.001 0.005
H -2.017 1.542 0.437 0.004 -0.005 -0.003
H 0.161 -2.242 0.880 0.001 0.016 -0.005

**C[S@@](=O)/C=C(\C1CC1)[S@@](C)=O**

23
positions, forces
C -3.484 -0.290 -0.747 0.001 0.021 -0.015
S -1.881 -1.067 -0.987 0.006 -0.007 0.025
O -1.306 -0.492 -2.224 0.010 0.009 -0.009
C -1.122 -0.289 0.420 0.008 -0.003 -0.010
C 0.184 -0.029 0.463 -0.038 -0.048 0.063
C 1.206 -0.331 -0.567 -0.190 -2.465 2.766
C 2.502 -0.994 -0.170 0.027 -0.040 0.028
C 1.474 -1.756 -0.957 0.006 -0.034 0.020
S 0.755 0.733 1.988 -0.001 0.000 0.017
C 1.270 2.276 1.218 -0.005 0.000 -0.023
O -0.438 1.039 2.809 0.001 0.002 -0.004
H -4.112 -0.624 -1.569 -0.005 -0.006 -0.002
H -3.360 0.790 -0.778 0.001 -0.008 0.001
H -3.903 -0.614 0.203 0.000 -0.002 0.008
H -1.749 -0.039 1.270 -0.008 0.003 0.004
H 1.251 0.330 -1.309 0.189 2.563 -2.901
H 2.631 -1.265 0.868 0.002 0.000 -0.013
H 3.401 -0.676 -0.674 -0.023 0.000 0.004
H 1.657 -1.948 -2.003 -0.004 0.013 0.017
H 0.919 -2.523 -0.438 0.012 0.002 0.000
H 0.398 2.730 0.751 0.009 -0.003 0.006
H 1.652 2.908 2.014 0.008 0.002 0.006
H 2.051 2.072 0.488 -0.009 0.002 0.010

**C=CO[C@@H](/C=C\c1ccc(F)cc1)N(C)C**

32
positions, forces
C 3.025 -0.450 0.303 -0.018 -0.032 0.013
C 3.028 0.844 -0.021 0.026 0.051 -0.021
O 1.968 1.670 -0.199 0.001 -0.015 0.007
C 0.655 1.074 -0.124 -0.004 -0.002 0.006
C 0.301 0.885 1.323 -0.012 -0.022 -0.033
C -0.376 -0.150 1.836 0.004 0.006 -0.009
C -0.960 -1.281 1.102 -0.007 0.025 0.007
C -1.514 -1.147 -0.176 0.016 0.009 -0.003
C -2.036 -2.247 -0.846 -0.001 -0.032 0.034
C -2.005 -3.481 -0.221 0.010 0.024 0.002
F -2.505 -4.547 -0.866 -0.007 -0.007 0.001
C -1.490 -3.651 1.051 -0.014 -0.030 -0.006
C -0.978 -2.542 1.709 0.023 -0.002 0.016
N -0.277 1.889 -0.837 -0.040 0.110 0.031
C 0.043 1.967 -2.255 -0.342 3.228 1.254
C -0.478 3.213 -0.265 0.030 -0.026 0.026
H 3.975 -0.954 0.379 0.009 0.003 0.004
H 2.131 -1.017 0.509 0.005 0.000 -0.006
H 3.951 1.382 -0.190 -0.017 -0.011 0.005
H 0.704 0.109 -0.636 0.010 -0.003 0.005
H 0.705 1.630 1.996 0.004 0.007 0.015
H -0.475 -0.194 2.915 -0.003 -0.003 0.001
H -1.560 -0.167 -0.633 -0.003 0.001 0.003
H -2.471 -2.157 -1.829 -0.010 0.004 -0.025
H -1.498 -4.630 1.507 0.002 0.013 -0.005
H -0.572 -2.655 2.706 -0.009 -0.002 -0.012
H -0.779 2.456 -2.777 0.008 0.058 0.029
H 0.966 2.524 -2.450 -0.026 0.074 0.020
H 0.147 1.040 -2.622 0.384 -3.429 -1.353
H 0.424 3.834 -0.314 -0.008 -0.005 -0.008
H -0.788 3.124 0.773 -0.010 0.006 0.006
H -1.273 3.712 -0.816 -0.001 0.000 -0.002